Conformers (calculated, isolated molecules, atoms numbered as in the SMILES, hydrogens last, from a machine-learned potential, ±0.4 kJ/mol):

O=[N+]([O-])/C(=N\c1c[nH]nn1)c1ccccc1[N+](=O)[O-]

| conformer | shape | energy above the lowest (kJ/mol) |
| --- | --- | --- |
| 1 | O1-N2-C4-N5 -98°; C4-N5-C6-C7 -179°; N2-C4-C11-C12 30°; C15-C16-N17-O18 -120° | 0.00 |
| 2 | O1-N2-C4-N5 49°; C4-N5-C6-C7 -154°; N2-C4-C11-C12 102°; C15-C16-N17-O18 156° | 9.21 |

N[C@@](O)(CBr)C(F)F

| conformer | shape | energy above the lowest (kJ/mol) |
| --- | --- | --- |
| 1 | H9-N1-C2-O3 51°; N1-C2-O3-H11 69°; N1-C2-C4-Br5 -68°; N1-C2-C6-F7 49° | 0.00 |
| 2 | H9-N1-C2-O3 -174°; N1-C2-O3-H11 55°; N1-C2-C4-Br5 -65°; N1-C2-C6-F7 49° | 2.87 |
| 3 | H9-N1-C2-O3 -163°; N1-C2-O3-H11 27°; N1-C2-C4-Br5 62°; N1-C2-C6-F7 174° | 3.90 |
| 4 | H9-N1-C2-O3 -170°; N1-C2-O3-H11 39°; N1-C2-C4-Br5 58°; N1-C2-C6-F7 -50° | 8.95 |
| 5 | H9-N1-C2-O3 172°; N1-C2-O3-H11 -51°; N1-C2-C4-Br5 55°; N1-C2-C6-F7 68° | 10.38 |

NCc1ccc(ON=O)cc1

| conformer | shape | energy above the lowest (kJ/mol) |
| --- | --- | --- |
| 1 | H12-N1-C2-C3 65°; N1-C2-C3-C4 41°; C5-C6-O7-N8 132°; C6-O7-N8-O9 178° | 0.00 |
| 2 | H12-N1-C2-C3 -58°; N1-C2-C3-C4 87°; C5-C6-O7-N8 -51°; C6-O7-N8-O9 178° | 1.01 |
| 3 | H12-N1-C2-C3 -58°; N1-C2-C3-C4 90°; C5-C6-O7-N8 51°; C6-O7-N8-O9 -178° | 1.03 |

CN(COC(F)(F)F)C(=O)CF

| conformer | shape | energy above the lowest (kJ/mol) |
| --- | --- | --- |
| 1 | C1-N2-C3-O4 74°; N2-C3-O4-C5 -174°; C3-O4-C5-F6 -60°; C1-N2-C9-O10 4°; N2-C9-C11-F12 -49° | 0.00 |
| 2 | C1-N2-C3-O4 66°; N2-C3-O4-C5 81°; C3-O4-C5-F6 174°; C1-N2-C9-O10 -172°; N2-C9-C11-F12 46° | 1.20 |
| 3 | C1-N2-C3-O4 74°; N2-C3-O4-C5 178°; C3-O4-C5-F6 -60°; C1-N2-C9-O10 -167°; N2-C9-C11-F12 42° | 3.69 |
| 4 | C1-N2-C3-O4 71°; N2-C3-O4-C5 -173°; C3-O4-C5-F6 -58°; C1-N2-C9-O10 -163°; N2-C9-C11-F12 48° | 3.89 |
| 5 | C1-N2-C3-O4 -73°; N2-C3-O4-C5 175°; C3-O4-C5-F6 59°; C1-N2-C9-O10 -9°; N2-C9-C11-F12 -47° | 4.67 |

OCN1CN[C@@H]2[C@@H](NO)[C@@H](NC[C@@H]3Cc4ccccc43)CC[C@@H]21

| conformer | shape | energy above the lowest (kJ/mol) |
| --- | --- | --- |
| 1 | H24-O1-C2-N3 -168°; O1-C2-N3-C4 55°; C6-C7-N8-O9 -158°; C7-N8-O9-H33 -128°; C7-C10-N11-C12 -163°; hydrogen bond N5-H···O1 2.27 Å | 0.00 |
| 2 | H24-O1-C2-N3 -80°; O1-C2-N3-C4 -62°; C6-C7-N8-O9 -152°; C7-N8-O9-H33 -59°; C7-C10-N11-C12 -133°; N5 on C6 axial; N8 on C7 axial; N11 on C10 equatorial; N3 on C23 equatorial; hydrogen bond O9-H···N11 1.93 Å | 3.24 |
| 3 | H24-O1-C2-N3 82°; O1-C2-N3-C4 -65°; C6-C7-N8-O9 -173°; C7-N8-O9-H33 125°; C7-C10-N11-C12 -162°; N5 on C6 equatorial; N8 on C7 equatorial; N11 on C10 axial; N3 on C23 axial | 5.51 |
| 4 | H24-O1-C2-N3 -50°; O1-C2-N3-C4 153°; C6-C7-N8-O9 -83°; C7-N8-O9-H33 68°; C7-C10-N11-C12 -77°; N5 on C6 equatorial; N8 on C7 equatorial; N11 on C10 axial; N3 on C23 axial; hydrogen bond O9-H···N5 2.02 Å | 6.06 |
| 5 | H24-O1-C2-N3 -80°; O1-C2-N3-C4 -59°; C6-C7-N8-O9 -91°; C7-N8-O9-H33 74°; C7-C10-N11-C12 -179°; N5 on C6 equatorial; N8 on C7 equatorial; N11 on C10 axial; N3 on C23 axial; hydrogen bond O9-H···N5 2.20 Å | 7.18 |

OCN1CN[C@@H]2[C@@H](NO)[C@@H](NC[C@@H]3Cc4ccccc43)CC[C@H]21

| conformer | shape | energy above the lowest (kJ/mol) |
| --- | --- | --- |
| 1 | H24-O1-C2-N3 49°; O1-C2-N3-C4 -168°; C6-C7-N8-O9 -74°; C7-N8-O9-H33 84°; C7-C10-N11-C12 -160°; N5 on C6 equatorial; N8 on C7 equatorial; N11 on C10 axial; N3 on C23 equatorial; hydrogen bond O9-H···N5 2.27 Å | 0.00 |
| 2 | H24-O1-C2-N3 -85°; O1-C2-N3-C4 63°; C6-C7-N8-O9 -161°; C7-N8-O9-H33 -128°; C7-C10-N11-C12 -92°; N5 on C6 equatorial; N8 on C7 equatorial; N11 on C10 axial; N3 on C23 equatorial | 8.03 |
| 3 | H24-O1-C2-N3 -85°; O1-C2-N3-C4 63°; C6-C7-N8-O9 -159°; C7-N8-O9-H33 -129°; C7-C10-N11-C12 -94°; N5 on C6 equatorial; N8 on C7 equatorial; N11 on C10 axial; N3 on C23 equatorial | 8.18 |
| 4 | H24-O1-C2-N3 -85°; O1-C2-N3-C4 -175°; C6-C7-N8-O9 -177°; C7-N8-O9-H33 124°; C7-C10-N11-C12 -146°; N5 on C6 equatorial; N8 on C7 equatorial; N11 on C10 axial; N3 on C23 equatorial; hydrogen bond N8-H···N11 2.27 Å | 17.33 |
| 5 | H24-O1-C2-N3 -78°; O1-C2-N3-C4 68°; C6-C7-N8-O9 59°; C7-N8-O9-H33 46°; C7-C10-N11-C12 -159°; N5 on C6 equatorial; N8 on C7 equatorial; N11 on C10 axial; N3 on C23 equatorial; hydrogen bond O9-H···N11 1.90 Å | 20.66 |